Calculated bond strengths (isolated molecules, 298.15 K, ±0.017 eV)

**CC(=O)OC=N**

bond,radicals formed,bond dissociation enthalpy (eV)
C-C,[CH3] (methyl radical) + N=CO[C]=O,4.091
C-O,C[C]=O (acetyl radical) + N=C[O],3.791
C-O,CC([O])=O + [CH]=N,4.036
C-H,[CH2]C(=O)OC=N + [H] (hydrogen atom),4.268
C-H,CC(=O)O[C]=N + [H] (hydrogen atom),4.431
N-H,CC(=O)OC=[N] + [H] (hydrogen atom),4.249

**CC(C)C=N**

bond,radicals formed,bond dissociation enthalpy (eV)
C-C,[CH3] (methyl radical) + C[CH]C=N,3.329
C-C,C[CH]C (isopropyl radical) + [CH]=N,3.789
C-H,[CH2]C(C)C=N + [H] (hydrogen atom),4.416
C-H,C[C](C)C=N + [H] (hydrogen atom),3.653
C-H,CC(C)[C]=N + [H] (hydrogen atom),4.146
N-H,CC(C)C=[N] + [H] (hydrogen atom),3.875

**CC=N**

bond,radicals formed,bond dissociation enthalpy (eV)
C-C,[CH3] (methyl radical) + [CH]=N,3.874
C-H,[CH2]C=N + [H] (hydrogen atom),3.954
C-H,C[C]=N + [H] (hydrogen atom),4.115
N-H,CC=[N] + [H] (hydrogen atom),3.865

**COC(=O)C=N**

bond,radicals formed,bond dissociation enthalpy (eV)
C-O,[CH3] (methyl radical) + N=CC([O])=O,3.913
C-O,C[O] (methoxy radical) + N=C[C]=O,4.426
C-C,CO[C]=O + [CH]=N,3.905
C-H,[CH2]OC(=O)C=N + [H] (hydrogen atom),4.320
C-H,COC(=O)[C]=N + [H] (hydrogen atom),4.283
N-H,COC(=O)C=[N] + [H] (hydrogen atom),4.029

**COC=N**

bond,radicals formed,bond dissociation enthalpy (eV)
C-O,[CH3] (methyl radical) + N=C[O],3.477
C-O,C[O] (methoxy radical) + [CH]=N,4.284
C-H,[CH2]OC=N + [H] (hydrogen atom),4.304
C-H,CO[C]=N + [H] (hydrogen atom),4.402
N-H,COC=[N] + [H] (hydrogen atom),4.299

**COCC=N**

bond,radicals formed,bond dissociation enthalpy (eV)
C-O,[CH3] (methyl radical) + N=CC[O],3.657
C-O,C[O] (methoxy radical) + [CH2]C=N,3.234
C-C,[CH2]OC + [CH]=N,3.699
C-H,[CH2]OCC=N + [H] (hydrogen atom),4.206
C-H,CO[CH]C=N + [H] (hydrogen atom),3.612
C-H,COC[C]=N + [H] (hydrogen atom),4.201
N-H,COCC=[N] + [H] (hydrogen atom),3.933